Bonds broken and formed, computed (isolated molecules, 298.15 K, bond dissociation enthalpies in kcal/mol, from a machine-learned potential, ±0.5 kcal/mol)

CS(=O)(=O)CC(=O)F + N -> NF + CS(=O)(=O)CC=O
Broken: F-C in CS(=O)(=O)CC(=O)F 120.0, N-H in N 107.2
Formed: F-N in NF 69.7, C-H in CS(=O)(=O)CC=O 91.0
ΔH = 227.2 - 160.7 = 66.5 kcal/mol